Enthalpies of isomers of C5H8N2O, calculated (isolated molecules, 298.15 K, from a machine-learned potential, ±0.008 eV):

| isomer | relative enthalpy (eV) |
| --- | --- |
| CC(=O)N/C=C\C=N | 0.000 |
| CC(=O)N/C=C/C=N | 0.199 |